Vibrations, calculated (isolated molecules, harmonic):

**Cl[C@@H]1CC[C@H](Br)C1, C5H8BrCl**

Vibrational wavenumbers, cm⁻¹: 17, 168, 223, 274, 349, 366, 448, 642, 663, 751, 858, 922, 930, 943, 969, 1016, 1072, 1121, 1159, 1176, 1220, 1275, 1281, 1297, 1312, 1346, 1351, 1359, 1486, 1489, 1504, 3039, 3069, 3081, 3101, 3130, 3131, 3136, 3143
Zero-point energy: 76.9 kcal/mol
Entropy at 298.15 K (vibrations below 60 cm^-1 counted as 60): 364.4 J/(mol K)
Rotational constants (GHz): 3.222, 0.663, 0.615

**FC(F)(F)[C@@H]1CC[C@@H](Br)C1, C6H8BrF3**

Vibrational wavenumbers, cm⁻¹: 34, 77, 118, 151, 244, 295, 315, 375, 415, 518, 543, 577, 641, 657, 730, 808, 848, 927, 951, 952, 970, 1028, 1080, 1099, 1137, 1174, 1208, 1210, 1232, 1257, 1296, 1303, 1317, 1332, 1352, 1368, 1425, 1482, 1493, 1509, 3042, 3052, 3087, 3102, 3127, 3138, 3142, 3146
Zero-point energy: 86.2 kcal/mol
Entropy at 298.15 K (vibrations below 60 cm^-1 counted as 60): 410.0 J/(mol K)
Rotational constants (GHz): 2.227, 0.440, 0.426

**F[C@@H]1CC[C@@H](C(F)(F)F)C1, C6H8F4**

Vibrational wavenumbers, cm⁻¹: 42, 84, 145, 194, 249, 325, 383, 410, 432, 529, 578, 625, 678, 745, 808, 850, 881, 931, 951, 954, 999, 1055, 1076, 1106, 1137, 1204, 1210, 1224, 1238, 1299, 1306, 1322, 1336, 1358, 1372, 1389, 1426, 1479, 1489, 1509, 3064, 3074, 3086, 3106, 3108, 3127, 3139, 3142
Zero-point energy: 87.5 kcal/mol
Entropy at 298.15 K (vibrations below 60 cm^-1 counted as 60): 390.4 J/(mol K)
Rotational constants (GHz): 2.670, 0.848, 0.792

**F[C@@H]1CC[C@H](C(F)(F)F)C1, C6H8F4**

Vibrational wavenumbers, cm⁻¹: 33, 71, 165, 195, 259, 330, 388, 407, 426, 506, 579, 598, 677, 738, 802, 858, 871, 935, 956, 977, 1006, 1046, 1072, 1121, 1140, 1200, 1211, 1215, 1259, 1300, 1310, 1319, 1349, 1357, 1365, 1390, 1432, 1479, 1487, 1510, 3049, 3075, 3080, 3085, 3106, 3128, 3136, 3139
Zero-point energy: 87.4 kcal/mol
Entropy at 298.15 K (vibrations below 60 cm^-1 counted as 60): 390.7 J/(mol K)
Rotational constants (GHz): 2.420, 0.902, 0.841

**F[C@@H]1CC[C@@H](F)C1, C5H8F2**

Vibrational wavenumbers, cm⁻¹: 59, 172, 329, 383, 427, 451, 666, 771, 838, 858, 859, 915, 937, 972, 1025, 1030, 1087, 1101, 1209, 1209, 1252, 1273, 1327, 1340, 1351, 1377, 1386, 1396, 1463, 1478, 1491, 3065, 3069, 3081, 3107, 3112, 3131, 3137, 3139
Zero-point energy: 79.0 kcal/mol
Entropy at 298.15 K (vibrations below 60 cm^-1 counted as 60): 329.3 J/(mol K)
Rotational constants (GHz): 5.035, 2.026, 1.770

**F[C@@H]1CC[C@H](F)C1, C5H8F2**

Vibrational wavenumbers, cm⁻¹: 35, 157, 361, 391, 408, 435, 628, 769, 798, 848, 873, 927, 980, 999, 1014, 1037, 1088, 1113, 1203, 1221, 1255, 1294, 1317, 1333, 1360, 1373, 1392, 1407, 1461, 1484, 1499, 3054, 3064, 3080, 3090, 3102, 3124, 3137, 3139
Zero-point energy: 79.0 kcal/mol
Entropy at 298.15 K (vibrations below 60 cm^-1 counted as 60): 335.5 J/(mol K)
Rotational constants (GHz): 3.839, 2.387, 2.033